# Conformers (computed, isolated molecules, atoms numbered as in the SMILES, hydrogens last, from a machine-learned potential, ±0.4 kJ/mol)

## C=C[C@H](CO)O/C=C/c1ccc(C(F)(F)F)cc1

conformer: shape, ΔE (kJ/mol)
1: C1-C2-C3-C4 -105°; C2-C3-C4-O5 180°; C3-C4-O5-H25 57°; C2-C3-O6-C7 -78°; C3-O6-C7-C8 4°, 0.0
2: C1-C2-C3-C4 108°; C2-C3-C4-O5 174°; C3-C4-O5-H25 58°; C2-C3-O6-C7 -80°; C3-O6-C7-C8 5°, 1.0
3: C1-C2-C3-C4 -118°; C2-C3-C4-O5 -180°; C3-C4-O5-H25 54°; C2-C3-O6-C7 -69°; C3-O6-C7-C8 -171°, 2.1
4: C1-C2-C3-C4 -123°; C2-C3-C4-O5 -61°; C3-C4-O5-H25 -58°; C2-C3-O6-C7 -65°; C3-O6-C7-C8 -167°, 4.3
5: C1-C2-C3-C4 -96°; C2-C3-C4-O5 64°; C3-C4-O5-H25 -59°; C2-C3-O6-C7 -72°; C3-O6-C7-C8 -2°, 4.5

## C=C[C@H](CO)O/C=C\c1ccc(C(F)(F)F)cc1

1: C1-C2-C3-C4 -119°; C2-C3-C4-O5 179°; C3-C4-O5-H25 53°; C2-C3-O6-C7 -72°; C3-O6-C7-C8 -171°, 0.0
2: C1-C2-C3-C4 -122°; C2-C3-C4-O5 -58°; C3-C4-O5-H25 -58°; C2-C3-O6-C7 -63°; C3-O6-C7-C8 -179°, 3.1
3: C1-C2-C3-C4 -122°; C2-C3-C4-O5 -60°; C3-C4-O5-H25 -58°; C2-C3-O6-C7 -160°; C3-O6-C7-C8 -158°, 6.6
4: C1-C2-C3-C4 -103°; C2-C3-C4-O5 68°; C3-C4-O5-H25 -60°; C2-C3-O6-C7 -161°; C3-O6-C7-C8 -168°, 7.4
5: C1-C2-C3-C4 -7°; C2-C3-C4-O5 178°; C3-C4-O5-H25 53°; C2-C3-O6-C7 58°; C3-O6-C7-C8 157°, 8.8

## C=C[C@H](COC)O/C=C/C#CC

1: C1-C2-C3-C4 121°; C2-C3-C4-O5 170°; C3-C4-O5-C6 174°; C2-C3-O7-C8 -155°; C3-O7-C8-C9 -174°, 0.0
2: C1-C2-C3-C4 120°; C2-C3-C4-O5 169°; C3-C4-O5-C6 172°; C2-C3-O7-C8 -156°; C3-O7-C8-C9 -172°, 0.0
3: C1-C2-C3-C4 -108°; C2-C3-C4-O5 170°; C3-C4-O5-C6 175°; C2-C3-O7-C8 -79°; C3-O7-C8-C9 2°, 0.2
4: C1-C2-C3-C4 125°; C2-C3-C4-O5 66°; C3-C4-O5-C6 -178°; C2-C3-O7-C8 -157°; C3-O7-C8-C9 -163°, 1.6
5: C1-C2-C3-C4 118°; C2-C3-C4-O5 62°; C3-C4-O5-C6 83°; C2-C3-O7-C8 -84°; C3-O7-C8-C9 9°, 3.4

## C=C[C@H](COC)O/C=C/C(C)(C)C

1: C1-C2-C3-C4 123°; C2-C3-C4-O5 70°; C3-C4-O5-C6 -177°; C2-C3-O7-C8 -157°; C3-O7-C8-C9 -1°, 0.0
2: C1-C2-C3-C4 116°; C2-C3-C4-O5 61°; C3-C4-O5-C6 -180°; C2-C3-O7-C8 -78°; C3-O7-C8-C9 172°, 0.4
3: C1-C2-C3-C4 109°; C2-C3-C4-O5 159°; C3-C4-O5-C6 76°; C2-C3-O7-C8 -81°; C3-O7-C8-C9 6°, 0.8
4: C1-C2-C3-C4 -17°; C2-C3-C4-O5 81°; C3-C4-O5-C6 180°; C2-C3-O7-C8 -157°; C3-O7-C8-C9 0°, 4.0
5: C1-C2-C3-C4 -118°; C2-C3-C4-O5 -52°; C3-C4-O5-C6 -177°; C2-C3-O7-C8 -67°; C3-O7-C8-C9 160°, 5.1

## C=C[C@H](COC)O/C=C\C(C)(C)C

1: C1-C2-C3-C4 -117°; C2-C3-C4-O5 172°; C3-C4-O5-C6 176°; C2-C3-O7-C8 -75°; C3-O7-C8-C9 -164°, 0.0
2: C1-C2-C3-C4 -116°; C2-C3-C4-O5 67°; C3-C4-O5-C6 -179°; C2-C3-O7-C8 -69°; C3-O7-C8-C9 178°, 0.5
3: C1-C2-C3-C4 -120°; C2-C3-C4-O5 -51°; C3-C4-O5-C6 -89°; C2-C3-O7-C8 -72°; C3-O7-C8-C9 169°, 2.0
4: C1-C2-C3-C4 -115°; C2-C3-C4-O5 169°; C3-C4-O5-C6 84°; C2-C3-O7-C8 -72°; C3-O7-C8-C9 172°, 4.9
5: C1-C2-C3-C4 -112°; C2-C3-C4-O5 -55°; C3-C4-O5-C6 -175°; C2-C3-O7-C8 -167°; C3-O7-C8-C9 -144°, 6.1

## C=C[C@H](COC)O/C=C\C(C)C

1: C1-C2-C3-C4 124°; C2-C3-C4-O5 63°; C3-C4-O5-C6 -180°; C2-C3-O7-C8 -159°; C3-O7-C8-C9 -161°, 0.0
2: C1-C2-C3-C4 123°; C2-C3-C4-O5 64°; C3-C4-O5-C6 179°; C2-C3-O7-C8 -159°; C3-O7-C8-C9 -154°, 0.1
3: C1-C2-C3-C4 -120°; C2-C3-C4-O5 65°; C3-C4-O5-C6 -179°; C2-C3-O7-C8 -69°; C3-O7-C8-C9 178°, 1.0
4: C1-C2-C3-C4 -118°; C2-C3-C4-O5 170°; C3-C4-O5-C6 176°; C2-C3-O7-C8 -73°; C3-O7-C8-C9 -170°, 2.2
5: C1-C2-C3-C4 -112°; C2-C3-C4-O5 -57°; C3-C4-O5-C6 -177°; C2-C3-O7-C8 -170°; C3-O7-C8-C9 -138°, 4.2